A relaxed molecule: calculated positions (pm); atoms in the order of the SMILES, hydrogens last

C[C@@H]1CC[C@H](Cc2ccccc2)CC1

atom x y z
C1 221.7 -240.0 -234.0
C2 215.2 -136.2 -123.2
C3 183.6 -200.6 11.5
C4 175.5 -96.9 123.2
C5 74.3 13.9 93.3
C6 -70.1 -37.5 104.6
C7 -172.0 72.4 91.7
C8 -246.3 89.2 -25.1
C9 -337.5 193.6 -37.5
C10 -355.7 283.1 67.2
C11 -282.3 267.3 184.4
C12 -191.4 162.8 196.2
C13 104.2 76.4 -43.1
C14 112.7 -27.6 -154.4
H15 125.1 -289.6 -245.3
H16 296.2 -316.6 -212.4
H17 247.0 -194.2 -329.8
H18 313.4 -87.9 -114.8
H19 88.7 -254.6 3.2
H20 259.5 -275.3 35.6
H21 274.3 -51.5 135.6
H22 150.9 -145.2 218.1
H23 85.8 91.8 169.3
H24 -89.6 -113.6 29.0
H25 -81.5 -86.0 201.9
H26 -232.6 19.8 -107.1
H27 -394.2 204.9 -128.9
H28 -426.5 364.1 57.9
H29 -296.3 336.0 266.8
H30 -134.9 151.0 287.8
H31 29.0 151.8 -66.9
H32 200.2 128.7 -36.7
H33 138.1 21.2 -248.9
H34 15.1 -74.8 -169.6